## Molecules in contact, computed (isolated molecules, best geometry found, against the relaxed molecules far apart, from a machine-learned potential, ±0.1 kcal/mol)

{"pair": "CSC with C1CCCC1", "energy_gained_on_contact_kcal_per_mol": 2.7, "closest_contact": "H···H 2.33 Å"}
{"pair": "CCCCCN with c1ccncc1", "energy_gained_on_contact_kcal_per_mol": 4.1, "closest_contact": "H···H 2.83 Å"}
{"pair": "CC(C)[C@@H]1CS1 with c1ccsc1", "energy_gained_on_contact_kcal_per_mol": 4.3, "closest_contact": "H···C 2.68 Å"}
{"pair": "O=C1NC[C@@H]1O with c1ccoc1", "energy_gained_on_contact_kcal_per_mol": 5.8, "closest_contact": "H···O 2.11 Å"}
{"pair": "CO[C@@H](C)N with c1cc[nH]c1", "energy_gained_on_contact_kcal_per_mol": 7.7, "closest_contact": "N···H 2.03 Å"}
{"pair": "c1cc[nH+]cc1 with F", "energy_gained_on_contact_kcal_per_mol": 9.9, "closest_contact": "H···F 1.89 Å"}